Isomers of C9H15Cl (calculated, isolated molecules, 298.15 K, ±0.8 kJ/mol)

isomer: enthalpy above the lowest of these (kJ/mol)
- Cl[C@]12CCCC[C@H]1CCC2: 0.0
- Cl[C@]12CCCC[C@@H]1CCC2: 0.2